Bond lengths and angles, calculated (isolated molecules, atoms numbered as in the SMILES, hydrogens last)

NS(=O)(=O)c1cc(OC(F)(F)F)ccn1:

bond: length (Å)
N1-S2: 1.630
S2=O3: 1.423
S2=O4: 1.428
S2-C5: 1.782
C5:C6: 1.388
C6:C7: 1.388
C7-O8: 1.376
O8-C9: 1.356
C9-F10: 1.329
C9-F11: 1.316
C9-F12: 1.328
C7:C13: 1.386
C13:C14: 1.387
C14:N15: 1.334
N15:C5: 1.325

angle: value (degrees)
N1-S2-O3: 109.5
N1-S2-O4: 107.1
N1-S2-C5: 102.5
O3-S2-O4: 122.0
O3-S2-C5: 107.0
O4-S2-C5: 107.0
S2-C5-C6: 118.5
S2-C5-N15: 115.2
C6-C5-N15: 126.3
C5-C6-C7: 115.8
C6-C7-O8: 125.3
C6-C7-C13: 119.9
O8-C7-C13: 114.8
C7-O8-C9: 120.2

NS(=O)(=O)c1cc(S(=O)(=O)[C@H](CO)CC(=O)c2ccccc2)c[nH]1:

bond: length (Å)
N1-S2: 1.627
S2=O3: 1.429
S2=O4: 1.421
S2-C5: 1.750
C5:C6: 1.372
C6:C7: 1.415
C7-S8: 1.726
S8=O9: 1.438
S8=O10: 1.436
S8-C11: 1.801
C11-C12: 1.534
C12-O13: 1.405
C11-C14: 1.524
C14-C15: 1.522
C15=O16: 1.219
C15-C17: 1.491
C17:C18: 1.399
C18:C19: 1.386
C19:C20: 1.394
C20:C21: 1.389
C21:C22: 1.391
C7:C23: 1.384
C23:N24: 1.350
N24:C5: 1.372
C22:C17: 1.396

angle: value (degrees)
N1-S2-O3: 108.0
N1-S2-O4: 106.5
N1-S2-C5: 105.0
O3-S2-O4: 122.0
O3-S2-C5: 103.4
O4-S2-C5: 110.8
S2-C5-C6: 131.3
S2-C5-N24: 118.6
C6-C5-N24: 108.8
C5-C6-C7: 105.8
C6-C7-S8: 125.6
C6-C7-C23: 108.5
S8-C7-C23: 123.3
C7-S8-O9: 110.1

NS(=O)(=O)c1cc(S(=O)(=O)c2cccc3ncnnc23)ccc1O:

bond: length (Å)
N1-S2: 1.637
S2=O3: 1.423
S2=O4: 1.440
S2-C5: 1.751
C5:C6: 1.387
C6:C7: 1.384
C7-S8: 1.747
S8=O9: 1.433
S8=O10: 1.428
S8-C11: 1.789
C11:C12: 1.367
C12:C13: 1.421
C13:C14: 1.366
C14:C15: 1.417
C15:N16: 1.352
N16:C17: 1.311
C17:N18: 1.359
N18:N19: 1.302
N19:C20: 1.355
C7:C21: 1.396
C21:C22: 1.382
C22:C23: 1.400
C23-O24: 1.336
C23:C5: 1.406
C20:C11: 1.428
C20:C15: 1.413

angle: value (degrees)
N1-S2-O3: 112.1
N1-S2-O4: 105.1
N1-S2-C5: 100.7
O3-S2-O4: 120.1
O3-S2-C5: 108.5
O4-S2-C5: 108.7
S2-C5-C6: 116.9
S2-C5-C23: 121.8
C6-C5-C23: 120.9
C5-C6-C7: 119.2
C6-C7-S8: 118.3
C6-C7-C21: 120.8
S8-C7-C21: 120.6
C7-S8-O9: 108.6